Bond dissociation enthalpy by substituent (calculated, gas phase, 298.15 K, from a machine-learned potential, ±2 kJ/mol)

substituent,molecule,product,bond dissociation enthalpy (kJ/mol)
tert-butyl,CC(=O)Nc1nc2ccc(C(C)(C)C)cc2[nH]1,CC(=O)Nc1nc2ccc(C(C)(C)C)[c]c2[nH]1 + [H],470.5
carbamoyl,CC(=O)Nc1nc2ccc(C(N)=O)cc2[nH]1,CC(=O)Nc1nc2ccc(C(N)=O)[c]c2[nH]1 + [H],470.8
dimethylamino,CC(=O)Nc1nc2ccc(N(C)C)cc2[nH]1,CC(=O)Nc1nc2ccc(N(C)C)[c]c2[nH]1 + [H],472.4
methylthio,CSc1ccc2nc(NC(C)=O)[nH]c2c1,CSc1[c]c2[nH]c(NC(C)=O)nc2cc1 + [H],473.4
acetyl,CC(=O)Nc1nc2ccc(C(C)=O)cc2[nH]1,CC(=O)Nc1nc2ccc(C(C)=O)[c]c2[nH]1 + [H],473.6
isopropyl,CC(=O)Nc1nc2ccc(C(C)C)cc2[nH]1,CC(=O)Nc1nc2ccc(C(C)C)[c]c2[nH]1 + [H],473.8
cyclopropyl,CC(=O)Nc1nc2ccc(C3CC3)cc2[nH]1,CC(=O)Nc1nc2ccc(C3CC3)[c]c2[nH]1 + [H],474.5
vinyl,C=Cc1ccc2nc(NC(C)=O)[nH]c2c1,C=Cc1[c]c2[nH]c(NC(C)=O)nc2cc1 + [H],474.9
ethyl,CCc1ccc2nc(NC(C)=O)[nH]c2c1,CCc1[c]c2[nH]c(NC(C)=O)nc2cc1 + [H],475.5
aminomethyl,CC(=O)Nc1nc2ccc(CN)cc2[nH]1,CC(=O)Nc1nc2ccc(CN)[c]c2[nH]1 + [H],475.6
methyl,CC(=O)Nc1nc2ccc(C)cc2[nH]1,CC(=O)Nc1nc2ccc(C)[c]c2[nH]1 + [H],475.6
H,CC(=O)Nc1nc2ccccc2[nH]1,CC(=O)Nc1nc2ccc[c]c2[nH]1 + [H],475.7
methoxy,COc1ccc2nc(NC(C)=O)[nH]c2c1,COc1[c]c2[nH]c(NC(C)=O)nc2cc1 + [H],476.6
mercapto,CC(=O)Nc1nc2ccc(S)cc2[nH]1,CC(=O)Nc1nc2ccc(S)[c]c2[nH]1 + [H],477.1
acetoxy,CC(=O)Nc1nc2ccc(OC(C)=O)cc2[nH]1,CC(=O)Nc1nc2ccc(OC(C)=O)[c]c2[nH]1 + [H],478.0
hydroxymethyl,CC(=O)Nc1nc2ccc(CO)cc2[nH]1,CC(=O)Nc1nc2ccc(CO)[c]c2[nH]1 + [H],478.5
acetamido,CC(=O)Nc1ccc2nc(NC(C)=O)[nH]c2c1,CC(=O)Nc1[c]c2[nH]c(NC(C)=O)nc2cc1 + [H],478.5
amino,CC(=O)Nc1nc2ccc(N)cc2[nH]1,CC(=O)Nc1nc2ccc(N)[c]c2[nH]1 + [H],478.9
hydroxy,CC(=O)Nc1nc2ccc(O)cc2[nH]1,CC(=O)Nc1nc2ccc(O)[c]c2[nH]1 + [H],480.1
formyl,CC(=O)Nc1nc2ccc(C=O)cc2[nH]1,CC(=O)Nc1nc2ccc(C=O)[c]c2[nH]1 + [H],480.1
methoxycarbonyl,COC(=O)c1ccc2nc(NC(C)=O)[nH]c2c1,COC(=O)c1[c]c2[nH]c(NC(C)=O)nc2cc1 + [H],480.2
carboxy,CC(=O)Nc1nc2ccc(C(=O)O)cc2[nH]1,CC(=O)Nc1nc2ccc(C(=O)O)[c]c2[nH]1 + [H],480.7
bromo,CC(=O)Nc1nc2ccc(Br)cc2[nH]1,CC(=O)Nc1nc2ccc(Br)[c]c2[nH]1 + [H],481.0
ethynyl,C#Cc1ccc2nc(NC(C)=O)[nH]c2c1,C#Cc1[c]c2[nH]c(NC(C)=O)nc2cc1 + [H],481.2
trifluoromethyl,CC(=O)Nc1nc2ccc(C(F)(F)F)cc2[nH]1,CC(=O)Nc1nc2ccc(C(F)(F)F)[c]c2[nH]1 + [H],481.9
chloro,CC(=O)Nc1nc2ccc(Cl)cc2[nH]1,CC(=O)Nc1nc2ccc(Cl)[c]c2[nH]1 + [H],483.1
cyano,CC(=O)Nc1nc2ccc(C#N)cc2[nH]1,CC(=O)Nc1nc2ccc(C#N)[c]c2[nH]1 + [H],483.1
methylsulfonyl,CC(=O)Nc1nc2ccc(S(C)(=O)=O)cc2[nH]1,CC(=O)Nc1nc2ccc(S(C)(=O)=O)[c]c2[nH]1 + [H],483.9
fluoro,CC(=O)Nc1nc2ccc(F)cc2[nH]1,CC(=O)Nc1nc2ccc(F)[c]c2[nH]1 + [H],486.6
nitro,CC(=O)Nc1nc2ccc([N+](=O)[O-])cc2[nH]1,CC(=O)Nc1nc2ccc([N+](=O)[O-])[c]c2[nH]1 + [H],487.3

substituent,molecule,product,bond dissociation enthalpy (kJ/mol)
tert-butyl,CC(C)(C)c1ccc(S)nn1,CC(C)(C)c1c[c]c(S)nn1 + [H],464.4
isopropyl,CC(C)c1ccc(S)nn1,CC(C)c1c[c]c(S)nn1 + [H],464.9
dimethylamino,CN(C)c1ccc(S)nn1,CN(C)c1c[c]c(S)nn1 + [H],465.1
ethyl,CCc1ccc(S)nn1,CCc1c[c]c(S)nn1 + [H],465.4
methyl,Cc1ccc(S)nn1,Cc1c[c]c(S)nn1 + [H],465.6
aminomethyl,NCc1ccc(S)nn1,NCc1c[c]c(S)nn1 + [H],465.7
cyclopropyl,Sc1ccc(C2CC2)nn1,Sc1[c]cc(C2CC2)nn1 + [H],465.8
phenyl,Sc1ccc(-c2ccccc2)nn1,Sc1[c]cc(-c2ccccc2)nn1 + [H],466.0
benzyl,Sc1ccc(Cc2ccccc2)nn1,Sc1[c]cc(Cc2ccccc2)nn1 + [H],466.1
H,Sc1cccnn1,Sc1[c]ccnn1 + [H],466.1
vinyl,C=Cc1ccc(S)nn1,C=Cc1c[c]c(S)nn1 + [H],466.5
amino,Nc1ccc(S)nn1,Nc1c[c]c(S)nn1 + [H],466.9
ethynyl,C#Cc1ccc(S)nn1,C#Cc1c[c]c(S)nn1 + [H],467.0
methylthio,CSc1ccc(S)nn1,CSc1c[c]c(S)nn1 + [H],467.4
acetyl,CC(=O)c1ccc(S)nn1,CC(=O)c1c[c]c(S)nn1 + [H],467.6
bromo,Sc1ccc(Br)nn1,Sc1[c]cc(Br)nn1 + [H],467.8
mercapto,Sc1ccc(S)nn1,Sc1[c]cc(S)nn1 + [H],467.9
methoxy,COc1ccc(S)nn1,COc1c[c]c(S)nn1 + [H],468.0
methoxycarbonyl,COC(=O)c1ccc(S)nn1,COC(=O)c1c[c]c(S)nn1 + [H],468.1
chloro,Sc1ccc(Cl)nn1,Sc1[c]cc(Cl)nn1 + [H],468.4
formyl,O=Cc1ccc(S)nn1,O=Cc1c[c]c(S)nn1 + [H],468.6
acetoxy,CC(=O)Oc1ccc(S)nn1,CC(=O)Oc1c[c]c(S)nn1 + [H],469.1
hydroxymethyl,OCc1ccc(S)nn1,OCc1c[c]c(S)nn1 + [H],469.1
acetamido,CC(=O)Nc1ccc(S)nn1,CC(=O)Nc1c[c]c(S)nn1 + [H],469.3
carbamoyl,NC(=O)c1ccc(S)nn1,NC(=O)c1c[c]c(S)nn1 + [H],469.3
hydroxy,Oc1ccc(S)nn1,Oc1c[c]c(S)nn1 + [H],469.4
fluoro,Fc1ccc(S)nn1,Fc1c[c]c(S)nn1 + [H],469.8
cyano,N#Cc1ccc(S)nn1,N#Cc1c[c]c(S)nn1 + [H],469.9
methylsulfonyl,CS(=O)(=O)c1ccc(S)nn1,CS(=O)(=O)c1c[c]c(S)nn1 + [H],470.1
trifluoromethyl,FC(F)(F)c1ccc(S)nn1,FC(F)(F)c1c[c]c(S)nn1 + [H],470.1
carboxy,O=C(O)c1ccc(S)nn1,O=C(O)c1c[c]c(S)nn1 + [H],471.6
nitro,O=[N+]([O-])c1ccc(S)nn1,O=[N+]([O-])c1c[c]c(S)nn1 + [H],471.9

substituent,molecule,product,bond dissociation enthalpy (kJ/mol)
dihydroxyboryl,O=C(CCO)CB(O)O,[CH2]CC(=O)CB(O)O + [OH],392.4
hydroxymethyl,O=C(CCO)CCO,[CH2]CC(=O)CCO + [OH],393.2
carboxymethyl,O=C(O)CCC(=O)CCO,[CH2]CC(=O)CCC(=O)O + [OH],398.0
nitro,O=C(CCO)C[N+](=O)[O-],[CH2]CC(=O)C[N+](=O)[O-] + [OH],399.9
cyano,N#CCC(=O)CCO,[CH2]CC(=O)CC#N + [OH],400.3
methylsulfonyl,CS(=O)(=O)CC(=O)CCO,[CH2]CC(=O)CS(C)(=O)=O + [OH],400.3
fluoro,O=C(CF)CCO,[CH2]CC(=O)CF + [OH],400.7
acetamido,CC(=O)NCC(=O)CCO,[CH2]CC(=O)CNC(C)=O + [OH],400.9
difluoromethyl,O=C(CCO)CC(F)F,[CH2]CC(=O)CC(F)F + [OH],401.0
chloro,O=C(CCl)CCO,[CH2]CC(=O)CCl + [OH],401.3
carbamoyl,NC(=O)CC(=O)CCO,[CH2]CC(=O)CC(N)=O + [OH],401.4
fluoromethyl,O=C(CCO)CCF,[CH2]CC(=O)CCF + [OH],401.6
ethynyl,C#CCC(=O)CCO,C#CCC(=O)C[CH2] + [OH],401.7
trifluoromethyl,O=C(CCO)CC(F)(F)F,[CH2]CC(=O)CC(F)(F)F + [OH],401.7
4-nitrophenyl,O=C(CCO)Cc1ccc([N+](=O)[O-])cc1,[CH2]CC(=O)Cc1ccc([N+](=O)[O-])cc1 + [OH],401.9
methoxy,COCC(=O)CCO,[CH2]CC(=O)COC + [OH],401.9
benzyl,O=C(CCO)CCc1ccccc1,[CH2]CC(=O)CCc1ccccc1 + [OH],401.9
4-cyanophenyl,N#Cc1ccc(CC(=O)CCO)cc1,[CH2]CC(=O)Cc1ccc(C#N)cc1 + [OH],402.0
propynyl,CC#CCC(=O)CCO,[CH2]CC(=O)CC#CC + [OH],402.2
4-(trifluoromethyl)phenyl,O=C(CCO)Cc1ccc(C(F)(F)F)cc1,[CH2]CC(=O)Cc1ccc(C(F)(F)F)cc1 + [OH],402.3
4-pyridyl,O=C(CCO)Cc1ccncc1,[CH2]CC(=O)Cc1ccncc1 + [OH],402.3
propargyl,C#CCCC(=O)CCO,C#CCCC(=O)C[CH2] + [OH],402.4
amino,NCC(=O)CCO,[CH2]CC(=O)CN + [OH],402.5
4-chlorophenyl,O=C(CCO)Cc1ccc(Cl)cc1,[CH2]CC(=O)Cc1ccc(Cl)cc1 + [OH],402.6
methylthio,CSCC(=O)CCO,[CH2]CC(=O)CSC + [OH],402.6
isopropenyl,C=C(C)CC(=O)CCO,[CH2]CC(=O)CC(=C)C + [OH],402.7
cyclopropyl,O=C(CCO)CC1CC1,[CH2]CC(=O)CC1CC1 + [OH],402.7
4-fluorophenyl,O=C(CCO)Cc1ccc(F)cc1,[CH2]CC(=O)Cc1ccc(F)cc1 + [OH],402.7
2-hydroxyethyl,O=C(CCO)CCCO,[CH2]CC(=O)CCCO + [OH],402.8
silyl,O=C(C[SiH3])CCO,[CH2]CC(=O)C[SiH3] + [OH],403.1
phenyl,O=C(CCO)Cc1ccccc1,[CH2]CC(=O)Cc1ccccc1 + [OH],403.1
methyl,CCC(=O)CCO,[CH2]CC(=O)CC + [OH],403.2
4-methylphenyl,Cc1ccc(CC(=O)CCO)cc1,[CH2]CC(=O)Cc1ccc(C)cc1 + [OH],403.3
dimethylamino,CN(C)CC(=O)CCO,[CH2]CC(=O)CN(C)C + [OH],403.4
trimethylsilyl,C[Si](C)(C)CC(=O)CCO,[CH2]CC(=O)C[Si](C)(C)C + [OH],403.6
4-aminophenyl,Nc1ccc(CC(=O)CCO)cc1,[CH2]CC(=O)Cc1ccc(N)cc1 + [OH],403.6
oxiranyl,O=C(CCO)CC1CO1,[CH2]CC(=O)CC1CO1 + [OH],403.8
carboxy,O=C(O)CC(=O)CCO,[CH2]CC(=O)CC(=O)O + [OH],404.4
2-oxopropyl,CC(=O)CCC(=O)CCO,[CH2]CC(=O)CCC(C)=O + [OH],406.8
acetoxy,CC(=O)OCC(=O)CCO,[CH2]CC(=O)COC(C)=O + [OH],407.0